Computed geometry (isolated molecules, Å, at the energy minimum)

30
C13H14N2O
H -3.5103 2.4706 -2.3548
H 3.2441 -0.9181 0.7742
N -0.4215 0.1098 -0.3661
H 2.4496 3.3002 1.1406
C -0.1614 2.5026 -0.4107
H 2.3728 1.0233 1.2855
H 3.8955 -3.1879 1.4569
C 1.1381 -1.3488 0.7155
C 1.0096 2.3820 0.3104
H -0.8614 -2.0978 0.6988
H -0.5114 3.4832 -0.6861
C 2.8513 -2.9533 1.3062
H -3.5359 0.2884 -2.3701
H -1.9896 3.3360 -2.1957
C -0.8471 1.3218 -0.7460
O 1.6636 3.5261 0.6380
H 2.1710 -4.9355 1.7752
C -2.6537 2.6264 -1.7053
N -1.9905 1.3579 -1.5054
C 1.4773 1.1266 0.6892
C 0.5441 -3.6283 1.2623
H -3.3602 -0.0046 -0.6269
C 0.1743 -2.3467 0.8768
H -3.0043 3.0713 -0.7670
H -0.2132 -4.3884 1.3930
H -2.1978 -0.6993 -1.7581
C 1.8837 -3.9366 1.4792
C 2.4803 -1.6677 0.9296
C 0.7207 0.0190 0.3235
C -2.8178 0.1679 -1.5625
SMILES: CN(C)c1cc(O)cc(-c2ccccc2)n1

25
C8H13N3S
C 2.5958 -1.0279 -1.6474
C 0.8443 1.3384 1.3488
H -0.1705 -0.9852 -2.9639
H -2.5924 1.1785 2.9669
H 2.8610 -0.0446 -2.0486
C 1.4551 0.5199 0.4043
H -1.4374 -0.7515 -0.8183
C -0.7448 -0.1792 -0.2217
H 2.5298 0.5227 0.3179
H -3.2673 0.1231 0.3354
H -0.4535 -2.3365 -1.8545
H 0.9094 -2.3892 -2.9612
H 3.1974 -1.2101 -0.7579
C -1.2411 0.6728 0.7473
C 0.3173 -1.7329 -2.3308
H -2.8937 -0.3742 2.6334
N 1.1857 -1.1346 -1.3387
H 0.8704 2.9105 3.0078
S 1.8902 2.3356 2.3633
N -3.1381 0.5717 2.3668
H 2.8517 -1.7844 -2.3827
C -2.7253 0.8072 0.9878
N -0.4673 1.4327 1.5399
C 0.6483 -0.2836 -0.4116
H -3.0247 1.8207 0.7178
SMILES: CN(C)c1cc(S)nc(CN)c1